Geometry and vibrations, calculated (isolated molecules, Å, at the energy minimum)

**C[C@@H]1[C@H](N)C[C@@H]2[C@@H](O)NCO[C@@]12CO, C9H18N2O3**

32
C[C@@H]1[C@H](N)C[C@@H]2[C@@H](O)NCO[C@@]12CO
H -0.3353 1.9112 1.5008
H -2.5748 1.5400 -1.9158
H 3.3384 0.1114 1.6934
H 0.9111 0.9025 -1.7412
H 1.1824 -1.1911 -0.9212
H 1.7983 0.0883 2.5623
H -1.1393 2.7618 -0.4454
C 2.2845 -0.1369 1.6138
C -0.9373 -1.2310 -0.9347
C -0.2678 2.5352 -1.0576
C 0.7974 -1.9534 0.9705
H -3.1330 0.0355 -1.6530
N 2.1548 -1.5515 1.3579
H 2.7564 -1.8020 0.5792
H -0.9113 -2.0646 -1.6333
H -2.1853 0.7334 0.4619
H 0.1387 -1.8134 1.8335
H 0.5833 3.0771 -0.6470
H 1.1682 -3.8109 1.2944
H -1.7694 -1.3788 -0.2488
C 0.3777 -1.0841 -0.1836
C -0.4678 0.8282 1.4047
N -2.4191 0.6979 -1.3765
H -0.4515 2.9197 -2.0623
H -0.1056 0.3883 2.3300
O 1.7739 0.7245 0.5855
O 0.8172 -3.2964 0.5624
H -0.9390 0.0121 -2.7340
C 0.4313 0.3904 0.2304
O -1.8269 0.4724 1.3306
C -1.0896 0.1358 -1.6585
C 0.0393 1.0484 -1.0983

Frequencies (harmonic, cm-1): 80, 115, 160, 176, 209, 235, 251, 268, 302, 306, 313, 353, 364, 382, 399, 418, 461, 486, 511, 529, 559, 592, 666, 687, 761, 795, 831, 853, 891, 928, 946, 965, 973, 994, 1033, 1038, 1043, 1079, 1100, 1123, 1128, 1146, 1155, 1165, 1182, 1196, 1215, 1236, 1250, 1273, 1296, 1314, 1317, 1324, 1344, 1354, 1362, 1388, 1392, 1405, 1410, 1415, 1416, 1477, 1494, 1500, 1502, 1509, 1512, 1532, 1532, 1651, 2994, 3012, 3014, 3030, 3035, 3043, 3066, 3076, 3106, 3119, 3124, 3128, 3142, 3489, 3493, 3502, 3580, 3818
Zero-point energy: 749.7 kJ/mol
Entropy at 298.15 K (vibrations below 60 cm^-1 counted as 60): 454.7 J/(mol K)
Rotational constants (GHz): 1.074, 0.605, 0.508

**CNc1nc(F)c(F)s1, C4H4F2N2S**

13
CNc1nc(F)c(F)s1
H 0.8068 1.2602 2.0163
S -0.9158 0.3334 -1.8733
H -0.7974 1.4724 2.7606
F 0.3062 -1.3410 -3.5723
C 0.8731 -1.3505 -1.2327
N 0.5872 -0.7384 -0.0481
N -0.8764 0.9061 0.7721
C -0.2135 0.8767 2.0655
H -0.1737 -0.1484 2.4205
C 0.1963 -0.9271 -2.3169
C -0.3315 0.1624 -0.2349
F 1.7948 -2.2984 -1.2469
H -1.2563 1.7925 0.4901

Frequencies (harmonic, cm-1): 97, 136, 180, 190, 238, 271, 323, 355, 446, 467, 523, 596, 601, 651, 713, 830, 1050, 1075, 1152, 1183, 1247, 1270, 1398, 1459, 1490, 1509, 1536, 1600, 1711, 3039, 3124, 3162, 3632
Zero-point energy: 222.8 kJ/mol
Entropy at 298.15 K (vibrations below 60 cm^-1 counted as 60): 382.8 J/(mol K)
Rotational constants (GHz): 2.502, 1.049, 0.743